A relaxed molecule: calculated positions (Å); atoms in the order of the SMILES, hydrogens last

atom x y z
S1 -2.493 1.780 -0.864
C2 -1.442 0.713 -0.128
N3 -1.880 -0.453 0.402
C4 -1.088 -1.386 1.154
C5 -1.830 -2.623 1.683
C6 -0.549 -3.444 1.413
C7 -0.109 -2.344 0.425
N8 -0.113 0.935 -0.008
C9 0.553 2.064 -0.602
C10 0.988 2.022 -2.082
C11 2.267 2.777 -1.654
C12 2.023 2.277 -0.211
H13 -2.870 -0.605 0.312
H14 -0.573 -0.874 1.972
H15 -2.227 -2.582 2.694
H16 -2.622 -2.906 0.990
H17 -0.671 -4.451 1.025
H18 0.093 -3.475 2.290
H19 0.948 -2.081 0.389
H20 -0.468 -2.544 -0.584
H21 0.472 0.162 0.267
H22 -0.048 2.951 -0.413
H23 1.216 0.998 -2.382
H24 0.322 2.477 -2.810
H25 3.203 2.499 -2.130
H26 2.136 3.854 -1.726
H27 2.522 1.319 -0.050
H28 2.240 2.939 0.624

Bonds of each atom but hydrogen, with their lengths:
S1: C2 1.669
C2: S1 1.669, N3 1.354, N8 1.353
N3: C2 1.354, C4 1.436, H13 1.006
C4: N3 1.436, C5 1.536, C7 1.552, H14 1.094
C5: C4 1.536, C6 1.545, H15 1.087, H16 1.090
C6: C5 1.545, C7 1.543, H17 1.086, H18 1.087
C7: C4 1.552, C6 1.543, H19 1.090, H20 1.089
N8: C2 1.353, C9 1.439, H21 1.008
C9: N8 1.439, C10 1.543, C12 1.536, H22 1.088
C10: C9 1.543, C11 1.546, H23 1.091, H24 1.087
C11: C10 1.546, C12 1.547, H25 1.086, H26 1.087
C12: C9 1.536, C11 1.547, H27 1.092, H28 1.087

Double bond: S1=C2

SMILES: S=C(NC1CCC1)NC1CCC1